# Calculated bonds broken and formed (gas phase, 298.15 K, bond dissociation enthalpies in kJ/mol, machine-learned potential, ±1.9 kJ/mol)

O=C=C(F)CCCl + C → CCC(F)=C=O + CCl: ΔH 15 kJ/mol
  broken: C-C in O=C=C(F)CCCl 275, C-H in C 438
  formed: C-C in CCC(F)=C=O 283, C-H in CCl 415